**Bond dissociation enthalpies of C#Cc1cscc1CO, computed (gas phase, 298.15 K, from a machine-learned potential, ±0.5 kcal/mol)**

bond  radicals formed                           bond dissociation enthalpy (kcal/mol)
C-C   [C]#C + OCc1[c]csc1                       143.8
C-H   [C]#Cc1cscc1CO + hydrogen atom, [H]       128.5
C-H   C#Cc1[c]scc1CO + hydrogen atom, [H]       118.7
C-H   C#Cc1cs[c]c1CO + hydrogen atom, [H]       118.2
O-H   C#Cc1cscc1C[O] + hydrogen atom, [H]       105.4
C-C   C#Cc1[c]csc1 + [CH2]O                     104.1
C-H   C#Cc1cscc1[CH]O + hydrogen atom, [H]      83.8
C-O   C#Cc1cscc1[CH2] + hydroxyl radical, [OH]  82.1